## Computed bonds broken and formed (isolated molecules, 298.15 K, bond dissociation enthalpies in kJ/mol, from a machine-learned potential, ±2 kJ/mol)

CSCC(O)(O)C(N)=O + water (O) -> hydrogen peroxide (OO) + CSCC(O)C(N)=O
Broken: O-C in CSCC(O)(O)C(N)=O 369, O-H in water (O) 496
Formed: O-O in hydrogen peroxide (OO) 210, C-H in CSCC(O)C(N)=O 352
ΔH = 865 - 562 = 303 kJ/mol

CSCC(O)O + ammonia (N) -> CSN + CC(O)O
Broken: S-C in CSCC(O)O 318, N-H in ammonia (N) 449
Formed: S-N in CSN 281, C-H in CC(O)O 432
ΔH = 767 - 713 = 54 kJ/mol

Cc1ccc(C(O)(O)Cc2ccc(N)cc2)cc1 + bromine (BrBr) -> Nc1ccc(Br)cc1 + Cc1ccc(C(O)(O)CBr)cc1
Broken: C-C in Cc1ccc(C(O)(O)Cc2ccc(N)cc2)cc1 446, Br-Br in bromine (BrBr) 192
Formed: C-Br in Nc1ccc(Br)cc1 347, C-Br in Cc1ccc(C(O)(O)CBr)cc1 304
ΔH = 638 - 651 = -13 kJ/mol